Reaction thermochemistry, computed (gas phase, 298.15 K, machine-learned potential, ±0.8 kcal/mol)

reaction,ΔH (kcal/mol),Gibbs energy of reaction (kcal/mol)
CC(=O)C1CCN(C(C)=O)C1 + [H][H] → CC(=O)N1CCC(C(C)O)C1,-14.6,-5.5
CC(=O)C1CCN(C(C)=O)C1 + O → CC(=O)N1CCC(C(C)(O)O)C1,-5.3,6.8
CC(C)CCCCS(C)(=O)=O + ClCl → CC(C)CCC(Cl)CS(C)(=O)=O + Cl,-29.9,-28.2
CC(C)CCCCS(C)(=O)=O + C → CC + CCCCCCS(C)(=O)=O,3.9,2.6
COC1CC(c2ccccc2)CCC1=O + O[N+](=O)[O-] → COC1CC(c2ccccc2[N+](=O)[O-])CCC1=O + O,-27.3,-25.3
COC1CC(c2ccccc2)CCC1=O + ClCl → COC1CC(c2ccccc2)C(Cl)CC1=O + Cl,-29.9,-29.1
COc1ccc(CC(N)(O)C#N)cc1 + O → COc1ccc(CC(N)(O)C(N)=O)cc1,-24.9,-13.1
COc1ccc(CC(N)(O)C#N)cc1 + O[N+](=O)[O-] → COc1ccc(CC(N)(O)C#N)cc1[N+](=O)[O-] + O,-23.2,-22.0
NC(=O)CC(=S)OCc1ccco1 + O[N+](=O)[O-] → NC(=O)CC(=S)OCc1cc([N+](=O)[O-])co1 + O,-24.7,-23.6
NC(=O)CC(=S)OCc1ccco1 + ClCl → NC(=O)CC(=S)OCc1cc(Cl)co1 + Cl,-24.0,-23.8
COCNCBr + ClCl → COCNC(Cl)Br + Cl,-24.2,-23.8
COCNCBr + Cl → COCNCCl + Br,2.5,2.5
CSc1cc2cccc(Cl)c2[nH]1 + ClCl → CSc1cc2cc(Cl)cc(Cl)c2[nH]1 + Cl,-28.7,-28.3
CSc1cc2cccc(Cl)c2[nH]1 + ClCl → CSc1cc2c(Cl)ccc(Cl)c2[nH]1 + Cl,-29.9,-29.4